## Calculated reaction enthalpies from bond strengths (isolated molecules, 298.15 K, bond dissociation enthalpies in kJ/mol, ±2 kJ/mol)

O=CC(O)C(O)Cl + [H][H] → O=CC(O)CO + Cl: ΔH -53.1 kJ/mol
  broken: C-Cl in O=CC(O)C(O)Cl 339.7, H-H in [H][H] 435.4
  formed: C-H in O=CC(O)CO 397.1, Cl-H in Cl 431.1

CC(C)CC(=O)NCF + BrBr → CC(C)Br + O=C(CBr)NCF: ΔH -28.6 kJ/mol
  broken: C-C in CC(C)CC(=O)NCF 350.9, Br-Br in BrBr 192.5
  formed: C-Br in CC(C)Br 297.8, C-Br in O=C(CBr)NCF 274.2